## Heats of reaction (calculated, isolated molecules, 298.15 K, ±0.8 kcal/mol)

reaction	ΔH (kcal/mol)	Gibbs energy of reaction (kcal/mol)
CC(C)(C)CC(=O)Nc1cncnc1C(=O)O + chlorine, ClCl → CC(C)(C)C(Cl)C(=O)Nc1cncnc1C(=O)O + hydrogen chloride, Cl	-25.8	-25.0
CC(C)(C)CC(=O)Nc1cncnc1C(=O)O + methane, C → isobutane, CC(C)C + CCC(=O)Nc1cncnc1C(=O)O	4.9	1.8
CC(C)(C)CC(=O)Nc1cncnc1C(=O)O + methylamine, CN → CNC(=O)c1ncncc1NC(=O)CC(C)(C)C + water, O	-10.9	-10.4
CC(C)(C)CC(=O)Nc1cncnc1C(=O)O + nitric acid, O[N+](=O)[O-] → CC(C)(C)CC(=O)Nc1c(C(=O)O)ncnc1[N+](=O)[O-] + water, O	-20.5	-18.4
CC(C)(C)CC(=O)Nc1cncnc1C(=O)O + methanol, CO → COC(=O)c1ncncc1NC(=O)CC(C)(C)C + water, O	-0.7	0.3
CC(C)(C)CC(=O)Nc1cncnc1C(=O)O + water, O → CC(C)(C)CC(=O)O + Nc1cncnc1C(=O)O	1.6	-0.8
CC(C)(C)CC(=O)Nc1cncnc1C(=O)O + chlorine, ClCl → CC(C)(C)CC(=O)Nc1c(Cl)ncnc1C(=O)O + hydrogen chloride, Cl	-24.4	-23.6
CC(C)(C)CC(=O)Nc1cncnc1C(=O)O + chlorine, ClCl → CC(C)(C)CC(=O)Nc1cnc(Cl)nc1C(=O)O + hydrogen chloride, Cl	-28.6	-27.9
CC(CC[N+](=O)[O-])N(C)C + chlorine, ClCl → CC(CC[N+](=O)[O-])N(C)CCl + hydrogen chloride, Cl	-32.8	-32.3
CC(CC[N+](=O)[O-])N(C)C + 3 hydrogen, [H][H] → CC(CCN)N(C)C + 2 water, O	-101.4	-98.3
CC(CC[N+](=O)[O-])N(C)C + methane, C → CC(C)N(C)C + CC[N+](=O)[O-]	4.4	1.3
CC(CC[N+](=O)[O-])N(C)C + chlorine, ClCl → CN(C)C(C)(Cl)CC[N+](=O)[O-] + hydrogen chloride, Cl	-35.2	-34.2
CC(CC[N+](=O)[O-])N(C)C + methane, C → CCC[N+](=O)[O-] + CCN(C)C	4.6	1.4
CN(C)CSCS(C)(=O)=O + hydrogen peroxide, OO → CN(C)CS(=O)CS(C)(=O)=O + water, O	-46.7	-45.4
CN(C)CSCS(C)(=O)=O + chlorine, ClCl → CN(C)C(Cl)SCS(C)(=O)=O + hydrogen chloride, Cl	-32.3	-31.6
CN(C)CSCS(C)(=O)=O + chlorine, ClCl → CN(C)CSC(Cl)S(C)(=O)=O + hydrogen chloride, Cl	-23.4	-22.9
Cc1ccc(CC#CC(C)C)cc1 + nitric acid, O[N+](=O)[O-] → Cc1ccc(CC#CC(C)C)cc1[N+](=O)[O-] + water, O	-29.2	-26.8
Cc1ccc(CC#CC(C)C)cc1 + chlorine, ClCl → Cc1ccc(CC#CC(C)C)cc1Cl + hydrogen chloride, Cl	-30.7	-29.4
Cc1ccc(CC#CC(C)C)cc1 + nitric acid, O[N+](=O)[O-] → Cc1ccc(CC#CC(C)C)c([N+](=O)[O-])c1 + water, O	-28.8	-26.8
Cc1ccc(CC#CC(C)C)cc1 + chlorine, ClCl → Cc1ccc(CC#CC(C)CCl)cc1 + hydrogen chloride, Cl	-28.1	-27.4
Cc1ccc(CC#CC(C)C)cc1 + methane, C → ethane, CC + CCC#CCc1ccc(C)cc1	4.7	3.4
Cc1ccc(CC#CC(C)C)cc1 + chlorine, ClCl → Cc1ccc(C(Cl)C#CC(C)C)cc1 + hydrogen chloride, Cl	-27.0	-26.5
Cc1ccc(CC#CC(C)C)cc1 + methane, C → isopropylacetylene, C#CC(C)C + CCc1ccc(C)cc1	5.7	3.5
Cc1ccc(CC#CC(C)C)cc1 + chlorine, ClCl → Cc1ccc(CC#CC(C)C)c(Cl)c1 + hydrogen chloride, Cl	-30.5	-29.7
CSc1cccc(OCC#N)c1 + methane, C → acetonitrile, CC#N + COc1cccc(SC)c1	-2.0	-3.5
CSc1cccc(OCC#N)c1 + chlorine, ClCl → CSc1cc(Cl)cc(OCC#N)c1 + hydrogen chloride, Cl	-28.8	-28.4
CSc1cccc(OCC#N)c1 + hydrogen peroxide, OO → CS(=O)c1cccc(OCC#N)c1 + water, O	-51.0	-49.7
CSc1cccc(OCC#N)c1 + methane, C → hydrogen cyanide, C#N + CCOc1cccc(SC)c1	2.7	2.0
CSc1cccc(OCC#N)c1 + nitric acid, O[N+](=O)[O-] → CSc1cc(OCC#N)cc([N+](=O)[O-])c1 + water, O	-29.2	-27.7
CSc1cccc(OCC#N)c1 + chlorine, ClCl → CSc1cccc(OC(Cl)C#N)c1 + hydrogen chloride, Cl	-25.3	-24.5
CSc1cccc(OCC#N)c1 + nitric acid, O[N+](=O)[O-] → CSc1cc(OCC#N)ccc1[N+](=O)[O-] + water, O	-24.6	-23.2
CSc1cccc(OCC#N)c1 + chlorine, ClCl → CSc1cc(OCC#N)ccc1Cl + hydrogen chloride, Cl	-26.9	-26.4